Reaction enthalpies from bond strengths (calculated, gas phase, 298.15 K, bond dissociation enthalpies in kcal/mol, ±0.4 kcal/mol)

C1=NOCC1 + hydrogen peroxide (OO) → OC1=NOCC1 + water (O)
Broken: C-H in C1=NOCC1 113.1, O-O in hydrogen peroxide (OO) 50.1
Formed: C-O in OC1=NOCC1 115.2, H-O in water (O) 118.6
ΔH = 163.2 - 233.8 = -70.6 kcal/mol